Conformers, calculated (gas phase, atoms numbered as in the SMILES, hydrogens last, from a machine-learned potential, ±0.1 kcal/mol):

CC(=O)Nc1cscc1C:

conformer	shape	relative energy (kcal/mol)
1	C1-C2-N4-C5 176°; C2-N4-C5-C6 2°	0.00
2	C1-C2-N4-C5 177°; C2-N4-C5-C6 -120°	2.18
3	C1-C2-N4-C5 1°; C2-N4-C5-C6 -108°	3.30
4	C1-C2-N4-C5 0°; C2-N4-C5-C6 0°	3.36

CC(=O)Nc1cscc1C(F)(F)F:

conformer	shape	relative energy (kcal/mol)
1	C1-C2-N4-C5 178°; C2-N4-C5-C6 1°; C8-C9-C10-F11 180°	0.00
2	C1-C2-N4-C5 -5°; C2-N4-C5-C6 83°; C8-C9-C10-F11 -118°	2.67
3	C1-C2-N4-C5 0°; C2-N4-C5-C6 1°; C8-C9-C10-F11 -59°	5.71

CC(=O)Nc1cscc1CN:

conformer	shape	relative energy (kcal/mol)
1	C1-C2-N4-C5 172°; C2-N4-C5-C6 -3°; C8-C9-C10-N11 -131°; C9-C10-N11-H20 -179°; hydrogen bond N4-H···N11 2.10 Å	0.00
2	C1-C2-N4-C5 -3°; C2-N4-C5-C6 -34°; C8-C9-C10-N11 -124°; C9-C10-N11-H20 -176°; hydrogen bond N4-H···N11 2.18 Å	3.69
3	C1-C2-N4-C5 180°; C2-N4-C5-C6 3°; C8-C9-C10-N11 -103°; C9-C10-N11-H20 -53°	4.52
4	C1-C2-N4-C5 177°; C2-N4-C5-C6 -118°; C8-C9-C10-N11 83°; C9-C10-N11-H20 58°; hydrogen bond N11-H···O3 2.13 Å	4.96
5	C1-C2-N4-C5 2°; C2-N4-C5-C6 52°; C8-C9-C10-N11 -109°; C9-C10-N11-H20 -63°	7.01